# Bond dissociation enthalpies of CCC1CCN(CC)C1 (calculated, gas phase, 298.15 K, ±0.5 kcal/mol)

bond: radicals formed | bond dissociation enthalpy (kcal/mol)
C-N: CCC1CC[N]C1 + [CH2]C | 77.7
C-C: [CH2]N1CCC(CC)C1 + [CH3] | 81.5
C-C: [CH2]C + CCN1C[CH]CC1 | 86.3
C-C: [CH3] + [CH2]C1CCN(CC)C1 | 89.6
C-H: CCC1[CH]N(CC)CC1 + [H] | 90.7
C-H: CCC1C[CH]N(CC)C1 + [H] | 90.7
C-H: C[CH]N1CCC(CC)C1 + [H] | 92.0
C-H: CC[C]1CCN(CC)C1 + [H] | 95.9
C-H: CCC1[CH]CN(CC)C1 + [H] | 97.6
C-H: C[CH]C1CCN(CC)C1 + [H] | 98.8
C-H: [CH2]CC1CCN(CC)C1 + [H] | 101.3
C-H: [CH2]CN1CCC(CC)C1 + [H] | 101.4